# Computed conformers (isolated molecules, atoms numbered as in the SMILES, hydrogens last, ±0.1 kcal/mol)

## C#C[C@@H]1C(=O)OC[C@@H]1C(F)F

| conformer | shape | ΔE (kcal/mol) |
| --- | --- | --- |
| 1 | C7-C8-C9-F10 176° | 0.00 |
| 2 | C7-C8-C9-F10 65° | 0.48 |
| 3 | C7-C8-C9-F10 168° | 1.86 |
| 4 | C7-C8-C9-F10 75° | 2.29 |
| 5 | C7-C8-C9-F10 -50° | 3.34 |

## C#C[C@@H]1C(=O)OC[C@H]1C(F)F

| conformer | shape | ΔE (kcal/mol) |
| --- | --- | --- |
| 1 | C7-C8-C9-F10 -60° | 0.00 |
| 2 | C7-C8-C9-F10 179° | 1.28 |
| 3 | C7-C8-C9-F10 -177° | 1.46 |

## C#CCc1cccc(/C=C/Cl)c1

| conformer | shape | ΔE (kcal/mol) |
| --- | --- | --- |
| 1 | C2-C3-C4-C5 -179°; C7-C8-C9-C10 171° | 0.00 |
| 2 | C2-C3-C4-C5 96°; C7-C8-C9-C10 -161° | 0.80 |
| 3 | C2-C3-C4-C5 95°; C7-C8-C9-C10 14° | 0.83 |
| 4 | C2-C3-C4-C5 88°; C7-C8-C9-C10 167° | 0.85 |
| 5 | C2-C3-C4-C5 88°; C7-C8-C9-C10 -15° | 0.86 |